Enthalpies of homolysis of CC(CBr)CC(N)=O (computed, isolated molecules, 298.15 K, machine-learned potential, ±0.02 eV)

| bond | radicals formed | enthalpy of homolysis (eV) |
| --- | --- | --- |
| C-C | [CH3] (methyl radical) + NC(=O)C[CH]CBr | 3.795 |
| C-C | C[CH]CC(N)=O + [CH2]Br | 3.906 |
| C-Br | [CH2]C(C)CC(N)=O + [Br] (bromine atom) | 3.167 |
| C-C | C[CH]CBr + [CH2]C(N)=O | 3.609 |
| C-C | [CH2]C(C)CBr + N[C]=O | 3.853 |
| C-N | CC(CBr)C[C]=O + [NH2] (amino radical) | 4.321 |
| C-H | [CH2]C(CBr)CC(N)=O + [H] (hydrogen atom) | 4.440 |
| C-H | C[C](CBr)CC(N)=O + [H] (hydrogen atom) | 4.035 |
| C-H | CC([CH]Br)CC(N)=O + [H] (hydrogen atom) | 4.325 |
| C-H | CC([CH]C(N)=O)CBr + [H] (hydrogen atom) | 4.171 |
| N-H | CC(CBr)CC([NH])=O + [H] (hydrogen atom) | 4.884 |